Computed deprotonation enthalpies (gas phase, 298.15 K, from a machine-learned potential, ±3 kJ/mol)

CN(C)c1cccc(OCN)c1C(=O)OCC(=O)C1CCCCC1

ion formed: atom | deprotonation enthalpy (kJ/mol)
CN(C)c1cccc(OCN)c1C(=O)O[CH-]C(=O)C1CCCCC1: C | 1474
CN(C)c1cccc(OCN)c1C(=O)OCC(=O)[C-]1CCCCC1: C | 1481

CN(C)c1cccc2c1C(NS(=O)(=O)c1cnco1)CC2

CN(C)c1cccc2c1C([N-]S(=O)(=O)c1cnco1)CC2: N | 1406